Bond dissociation enthalpy by substituent, calculated (isolated molecules, 298.15 K, machine-learned potential, ±0.6 kcal/mol)

substituent      molecule                            product                                     bond dissociation enthalpy (kcal/mol)
methylsulfonyl   CS(=O)(=O)c1cccc(S(=O)(=O)NCF)c1    CS(=O)(=O)c1cc[c]c(S(=O)(=O)NCF)c1 + [H]    115.1
ethyl            CCc1cccc(S(=O)(=O)NCF)c1            CCc1cc[c]c(S(=O)(=O)NCF)c1 + [H]            114.8
bromo            O=S(=O)(NCF)c1cccc(Br)c1            O=S(=O)(NCF)c1[c]ccc(Br)c1 + [H]            115.3
formyl           O=Cc1cccc(S(=O)(=O)NCF)c1           O=Cc1cc[c]c(S(=O)(=O)NCF)c1 + [H]           114.6
chloro           O=S(=O)(NCF)c1cccc(Cl)c1            O=S(=O)(NCF)c1[c]ccc(Cl)c1 + [H]            115.1
acetamido        CC(=O)Nc1cccc(S(=O)(=O)NCF)c1       CC(=O)Nc1cc[c]c(S(=O)(=O)NCF)c1 + [H]       115.1
phenyl           O=S(=O)(NCF)c1cccc(-c2ccccc2)c1     O=S(=O)(NCF)c1[c]ccc(-c2ccccc2)c1 + [H]     115.0
trifluoromethyl  O=S(=O)(NCF)c1cccc(C(F)(F)F)c1      O=S(=O)(NCF)c1[c]ccc(C(F)(F)F)c1 + [H]      114.9
dimethylamino    CN(C)c1cccc(S(=O)(=O)NCF)c1         CN(C)c1cc[c]c(S(=O)(=O)NCF)c1 + [H]         115.5
tert-butyl       CC(C)(C)c1cccc(S(=O)(=O)NCF)c1      CC(C)(C)c1cc[c]c(S(=O)(=O)NCF)c1 + [H]      114.8
amino            Nc1cccc(S(=O)(=O)NCF)c1             Nc1cc[c]c(S(=O)(=O)NCF)c1 + [H]             115.4
methylthio       CSc1cccc(S(=O)(=O)NCF)c1            CSc1cc[c]c(S(=O)(=O)NCF)c1 + [H]            115.3
fluoro           O=S(=O)(NCF)c1cccc(F)c1             O=S(=O)(NCF)c1[c]ccc(F)c1 + [H]             115.4
methoxycarbonyl  COC(=O)c1cccc(S(=O)(=O)NCF)c1       COC(=O)c1cc[c]c(S(=O)(=O)NCF)c1 + [H]       114.6
mercapto         O=S(=O)(NCF)c1cccc(S)c1             O=S(=O)(NCF)c1[c]ccc(S)c1 + [H]             115.1
nitro            O=[N+]([O-])c1cccc(S(=O)(=O)NCF)c1  O=[N+]([O-])c1cc[c]c(S(=O)(=O)NCF)c1 + [H]  115.1
cyano            N#Cc1cccc(S(=O)(=O)NCF)c1           N#Cc1cc[c]c(S(=O)(=O)NCF)c1 + [H]           114.9
ethynyl          C#Cc1cccc(S(=O)(=O)NCF)c1           C#Cc1cc[c]c(S(=O)(=O)NCF)c1 + [H]           114.8
isopropyl        CC(C)c1cccc(S(=O)(=O)NCF)c1         CC(C)c1cc[c]c(S(=O)(=O)NCF)c1 + [H]         114.8
methyl           Cc1cccc(S(=O)(=O)NCF)c1             Cc1cc[c]c(S(=O)(=O)NCF)c1 + [H]             114.7